## Calculated bond strengths (isolated molecules, 298.15 K, ±0.4 kcal/mol)

### C#CC=NCF

bond	radicals formed	bond dissociation enthalpy (kcal/mol)
C-H	C#CC=N[CH]F + hydrogen atom ([H])	79.7
C-N	C#CC=[N] + [CH2]F	82.8
C-H	C#C[C]=NCF + hydrogen atom ([H])	96.2
C-F	C#CC=N[CH2] + fluorine atom ([F])	99.4
C-C	[C]#C + [CH]=NCF	125.8
C-H	[C]#CC=NCF + hydrogen atom ([H])	133.6

### C#CCC=NC

bond	radicals formed	bond dissociation enthalpy (kcal/mol)
C-N	C#CCC=[N] + methyl radical ([CH3])	75.3
C-C	C#C[CH2] + [CH]=NC	78.0
C-H	C#C[CH]C=NC + hydrogen atom ([H])	82.8
C-H	C#CCC=N[CH2] + hydrogen atom ([H])	89.3
C-H	C#CC[C]=NC + hydrogen atom ([H])	98.4
C-C	[C]#C + [CH2]C=NC	112.9
C-H	[C]#CCC=NC + hydrogen atom ([H])	133.4

### C#CCC=NCC=O

bond	radicals formed	bond dissociation enthalpy (kcal/mol)
C-N	C#CCC=[N] + [CH2]C=O	67.6
C-C	C#CCC=N[CH2] + formyl radical ([CH]=O)	70.7
C-C	C#C[CH2] + [CH]=NCC=O	78.9
C-H	C#C[CH]C=NCC=O + hydrogen atom ([H])	80.6
C-H	C#CCC=N[CH]C=O + hydrogen atom ([H])	80.9
C-H	C#CCC=NC[C]=O + hydrogen atom ([H])	89.9
C-H	C#CC[C]=NCC=O + hydrogen atom ([H])	99.1
C-C	[C]#C + [CH2]C=NCC=O	112.7
C-H	[C]#CCC=NCC=O + hydrogen atom ([H])	133.6

### C#CCC=NCN

bond	radicals formed	bond dissociation enthalpy (kcal/mol)
C-N	C#CCC=[N] + [CH2]N	71.6
C-N	C#CCC=N[CH2] + amino radical ([NH2])	77.2
C-C	C#C[CH2] + [CH]=NCN	78.0
C-H	C#CCC=N[CH]N + hydrogen atom ([H])	78.3
C-H	C#C[CH]C=NCN + hydrogen atom ([H])	80.9
C-H	C#CC[C]=NCN + hydrogen atom ([H])	98.3
N-H	C#CCC=NC[NH] + hydrogen atom ([H])	101.4
C-C	[C]#C + [CH2]C=NCN	113.1
C-H	[C]#CCC=NCN + hydrogen atom ([H])	133.5

### C#CCC=NCN(C)C

bond	radicals formed	bond dissociation enthalpy (kcal/mol)
C-N	C#CCC=[N] + [CH2]N(C)C	69.7
C-N	C#CCC=N[CH2] + C[N]C	70.2
C-H	C#CCC=N[CH]N(C)C + hydrogen atom ([H])	77.3
C-C	C#C[CH2] + [CH]=NCN(C)C	77.8
C-H	C#C[CH]C=NCN(C)C + hydrogen atom ([H])	80.9
C-N	C#CCC=NC[N]C + methyl radical ([CH3])	80.9
C-H	C#CCC=NCN([CH2])C + hydrogen atom ([H])	93.1
C-H	C#CC[C]=NCN(C)C + hydrogen atom ([H])	97.8
C-C	[C]#C + [CH2]C=NCN(C)C	113.2
C-H	[C]#CCC=NCN(C)C + hydrogen atom ([H])	133.4

### C#CCN=C

bond	radicals formed	bond dissociation enthalpy (kcal/mol)
C-N	C#C[CH2] + C=[N]	59.4
C-H	C#C[CH]N=C + hydrogen atom ([H])	79.6
C-H	[CH]=NCC#C + hydrogen atom ([H])	97.6
C-C	[C]#C + [CH2]N=C	109.9
C-H	[C]#CCN=C + hydrogen atom ([H])	133.5

### C#CCN=CCC#N

bond	radicals formed	bond dissociation enthalpy (kcal/mol)
C-N	C#C[CH2] + [N]=CCC#N	63.3
C-H	C#C[CH]N=CCC#N + hydrogen atom ([H])	80.1
C-C	[CH]=NCC#C + [CH2]C#N	82.3
C-H	C#CCN=C[CH]C#N + hydrogen atom ([H])	85.0
C-H	C#CCN=[C]CC#N + hydrogen atom ([H])	99.2
C-C	C#CCN=C[CH2] + [C]#N	108.0
C-C	[C]#C + [CH2]N=CCC#N	110.6
C-H	[C]#CCN=CCC#N + hydrogen atom ([H])	133.7

### C#CCN=CCCl

bond	radicals formed	bond dissociation enthalpy (kcal/mol)
C-N	C#C[CH2] + [N]=CCCl	62.8
C-Cl	C#CCN=C[CH2] + chlorine atom ([Cl])	72.2
C-H	C#C[CH]N=CCCl + hydrogen atom ([H])	79.7
C-H	C#CCN=C[CH]Cl + hydrogen atom ([H])	87.3
C-C	[CH]=NCC#C + [CH2]Cl	88.0
C-H	C#CCN=[C]CCl + hydrogen atom ([H])	99.6
C-C	[C]#C + [CH2]N=CCCl	110.2
C-H	[C]#CCN=CCCl + hydrogen atom ([H])	133.5